Distorted molecules, computed positions (bohr) and forces (hartree/bohr, ±0.00018). Atoms in the order of the SMILES, hydrogens last

S=C(NCc1ccccc1)Nc1ccc(Cl)cc1:

Energy above the relaxed shape: 0.0108 hartree

31
positions, forces
S -3.001 3.892 5.002 0.0000 0.0000 0.0001
C -1.199 1.579 3.846 0.0003 0.0000 0.0002
N -2.019 -0.269 2.303 0.0001 0.0000 0.0003
C -4.438 -0.249 1.012 0.0000 0.0007 0.0002
C -4.144 0.471 -1.728 0.0014 0.0029 -0.0059
C -3.157 2.838 -2.364 0.0094 0.0219 -0.0232
C -2.767 3.648 -4.919 -0.0509 -0.1233 0.0329
C -3.483 1.812 -6.793 0.0120 0.0295 0.0092
C -4.469 -0.539 -6.173 0.0016 0.0042 0.0039
C -4.794 -1.205 -3.645 0.0000 0.0000 -0.0005
N 1.292 1.443 4.517 -0.0002 0.0002 0.0001
C 3.190 -0.082 3.425 -0.0004 0.0000 -0.0004
C 4.823 -1.429 4.991 -0.0001 0.0003 0.0006
C 6.755 -2.877 3.968 0.0005 -0.0007 0.0000
C 7.017 -3.014 1.361 0.0005 -0.0004 0.0003
Cl 9.388 -4.860 0.073 -0.0001 0.0002 0.0001
C 5.406 -1.686 -0.227 -0.0003 0.0001 -0.0011
C 3.510 -0.196 0.809 0.0000 0.0001 -0.0002
H -0.739 -1.541 1.699 0.0000 0.0000 -0.0001
H -5.628 1.095 2.015 0.0000 0.0000 0.0001
H -5.287 -2.119 1.167 0.0001 0.0002 -0.0002
H -2.670 4.152 -0.872 -0.0005 -0.0013 0.0028
H -2.072 5.337 -5.356 0.0273 0.0667 -0.0172
H -3.225 2.333 -8.751 -0.0010 -0.0024 -0.0022
H -4.980 -1.859 -7.646 0.0004 0.0010 -0.0001
H -5.558 -3.041 -3.165 0.0000 -0.0001 0.0000
H 1.776 2.673 5.883 -0.0001 -0.0002 -0.0001
H 4.566 -1.346 7.017 0.0000 0.0000 0.0000
H 8.027 -3.922 5.175 -0.0002 0.0002 -0.0002
H 5.657 -1.788 -2.251 -0.0001 0.0000 0.0006
H 2.293 0.899 -0.417 0.0001 -0.0001 0.0001

COC[C@H]1C[C@H]1O:

Energy above the relaxed shape: 0.1888 hartree

17
positions, forces
C -2.394 1.855 -3.727 -0.0334 -0.0368 -0.1158
O -1.939 0.237 -1.886 0.0257 -0.0556 0.0525
C 0.852 -0.018 -1.203 -0.0514 0.0035 -0.1205
C 1.207 -1.851 0.703 -0.0252 0.0034 0.0388
C 2.788 -1.108 2.751 -0.0075 -0.1334 0.0808
C -0.008 -1.337 3.529 0.0815 0.1872 -0.1540
O -1.124 1.239 3.141 0.3271 -0.0336 0.2289
H -4.491 2.106 -4.225 0.0283 -0.0101 0.0155
H -1.455 1.232 -5.881 -0.0193 0.0135 0.0557
H -1.679 3.538 -3.285 0.0303 0.0787 0.0094
H 1.683 -0.653 -3.484 -0.0110 0.0213 0.0732
H 1.369 1.800 -0.561 0.0142 0.0209 -0.0043
H 0.964 -3.679 0.260 0.0026 -0.0629 -0.0194
H 3.838 -2.856 3.720 -0.0137 0.0452 -0.0243
H 3.759 0.503 2.689 0.0308 0.0649 0.0049
H -0.849 -2.701 4.318 -0.0634 -0.0977 0.0667
H -2.390 1.275 2.404 -0.3156 -0.0087 -0.1881

O=[N+]([O-])C(=S)C[C@H]1CO1:

Energy above the relaxed shape: 0.0294 hartree

14
positions, forces
O -1.165 -2.595 -3.682 -0.0012 -0.1184 -0.0271
N -0.781 -0.499 -3.339 -0.0491 0.1006 0.0438
O 0.640 0.954 -4.310 0.0393 0.0187 -0.0228
C -2.607 0.757 -1.453 0.0207 -0.0116 0.0364
S -5.592 0.658 -1.804 -0.0011 0.0030 -0.0069
C -1.113 1.620 0.904 0.0458 0.0218 -0.0915
C 0.388 -0.345 2.131 -0.0231 -0.0485 0.0357
C 2.948 -1.056 1.460 0.0192 -0.0100 -0.0376
O 2.541 0.406 3.624 -0.0100 0.0076 0.0029
H -2.295 2.623 2.030 -0.0350 0.0255 0.0383
H 0.294 3.013 -0.016 -0.0179 -0.0147 0.0182
H -0.865 -1.861 3.072 0.0246 0.0231 -0.0125
H 3.578 -3.011 1.743 -0.0034 0.0088 0.0020
H 3.866 -0.123 -0.216 -0.0089 -0.0059 0.0211

N#C[C@H](Cc1cccs1)c1ccc(F)cc1:

Energy above the relaxed shape: 0.0981 hartree

26
positions, forces
N -5.150 5.703 -1.831 -0.1834 0.1114 -0.0512
C -3.459 4.687 -1.308 0.1943 -0.1114 0.0402
C -1.162 3.106 -0.950 -0.0077 0.0319 -0.0353
C -0.582 1.668 -3.386 0.0206 -0.0551 0.0218
C 1.804 -0.008 -3.251 -0.0324 0.0221 0.0086
C 1.889 -2.571 -2.743 0.1038 0.1020 -0.0235
C 4.427 -3.313 -2.593 0.0031 -0.0224 -0.0002
C 6.084 -1.364 -2.928 0.0570 -0.0361 0.0136
S 4.716 1.355 -3.403 -0.0225 0.0320 -0.0073
C -1.636 1.417 1.096 0.0787 -0.0325 0.0792
C 0.570 0.742 2.785 -0.0081 0.0409 -0.0678
C 0.455 -0.853 4.695 -0.0879 -0.0568 0.0300
C -1.995 -2.129 5.277 0.0287 0.1374 -0.1539
F -2.323 -3.553 7.017 -0.0082 -0.0948 0.1180
C -4.004 -1.440 3.740 -0.0113 -0.0059 0.0108
C -3.805 0.298 1.698 -0.0599 -0.0129 0.0011
H 0.488 4.324 -0.692 -0.0054 0.0014 0.0094
H -0.437 2.860 -4.892 0.0041 0.0376 -0.0411
H -2.007 0.304 -3.850 -0.0178 -0.0017 0.0016
H 0.355 -3.486 -2.529 -0.1037 -0.0739 0.0155
H 4.936 -5.269 -2.373 0.0070 -0.0005 0.0036
H 8.182 -1.409 -2.771 -0.0224 -0.0046 -0.0044
H 2.433 1.510 2.285 -0.0102 0.0013 0.0016
H 1.826 -1.504 5.887 0.0480 -0.0039 0.0228
H -5.876 -2.166 4.279 0.0094 0.0020 -0.0068
H -5.620 0.781 0.652 0.0263 -0.0076 0.0135

CC(C)C1=C[C@H]1c1ccc(C(F)(F)F)cc1:

Energy above the relaxed shape: 0.0226 hartree

29
positions, forces
C 4.530 1.758 0.410 -0.0313 0.0186 0.0292
C 4.581 1.857 -2.418 -0.0036 0.0028 -0.0159
C 6.827 0.440 -3.451 -0.0008 -0.0147 -0.0103
C 2.204 0.850 -3.488 0.0363 0.0335 0.0361
C 0.845 -0.601 -4.767 0.0036 -0.0943 -0.0821
C -0.608 1.030 -3.263 -0.0451 0.0731 0.0050
C -1.969 0.276 -1.005 -0.0271 -0.0273 0.0410
C -1.365 -2.014 0.238 -0.0266 0.0224 0.0207
C -2.613 -2.812 2.447 -0.0041 0.0104 -0.0013
C -4.573 -1.319 3.449 0.0103 -0.0021 -0.0142
C -5.944 -2.183 5.778 0.0423 0.0004 -0.0079
F -7.652 -0.572 6.477 -0.0199 0.0182 0.0153
F -7.049 -4.384 5.439 -0.0069 -0.0175 0.0011
F -4.236 -2.479 7.713 -0.0148 0.0007 -0.0073
C -5.241 0.915 2.195 -0.0208 -0.0021 0.0239
C -4.029 1.658 0.040 0.0348 -0.0170 -0.0173
H 4.355 -0.135 1.231 0.0023 0.0011 -0.0076
H 6.173 2.663 1.206 0.0081 0.0009 0.0014
H 2.853 2.864 1.164 0.0179 -0.0132 -0.0090
H 4.691 3.843 -3.041 0.0003 -0.0036 0.0045
H 6.713 -1.545 -2.861 0.0010 0.0036 -0.0012
H 6.869 0.459 -5.526 0.0013 0.0017 0.0060
H 8.565 1.206 -2.715 0.0068 0.0035 0.0008
H 0.753 -2.186 -6.155 -0.0005 0.0179 0.0164
H -1.560 2.701 -4.189 0.0091 -0.0146 0.0079
H 0.118 -3.100 -0.449 0.0246 -0.0195 -0.0123
H -2.065 -4.538 3.446 -0.0011 0.0061 -0.0074
H -6.789 2.095 2.956 0.0115 -0.0097 -0.0058
H -4.580 3.324 -0.890 -0.0076 0.0208 -0.0096

COC(=O)/C=C/C=N\CC#N:

Energy above the relaxed shape: 0.0059 hartree

19
positions, forces
C 7.182 2.481 -1.301 0.0000 0.0009 -0.0001
O 4.681 3.034 -0.419 0.0000 0.0000 0.0000
C 3.124 1.038 -0.385 -0.0005 0.0004 0.0005
O 3.722 -1.063 -1.024 0.0003 -0.0006 -0.0002
C 0.590 1.772 0.553 0.0005 0.0003 -0.0002
C -1.279 0.072 0.653 0.0000 0.0021 0.0005
C -3.775 0.777 1.601 -0.0074 0.0440 0.0132
N -5.726 -0.618 1.865 0.0015 0.0034 0.0001
C -5.518 -3.288 1.162 0.0004 -0.0004 0.0006
C -5.426 -3.624 -1.586 -0.0001 -0.0001 -0.0012
N -5.335 -3.848 -3.758 0.0000 0.0001 0.0007
H 8.195 4.259 -1.226 -0.0002 -0.0005 -0.0001
H 7.110 1.758 -3.221 0.0000 0.0000 -0.0002
H 8.065 1.083 -0.086 0.0003 -0.0004 0.0003
H 0.319 3.712 1.141 -0.0001 -0.0002 0.0000
H -0.897 -1.832 0.007 -0.0005 0.0002 0.0002
H -4.019 2.938 2.212 0.0060 -0.0495 -0.0140
H -3.856 -4.189 1.989 -0.0001 0.0000 -0.0001
H -7.181 -4.263 1.873 0.0000 0.0001 -0.0001